Calculated electron affinities of radicals (isolated molecules, 298.15 K, ±0.7 kcal/mol)

radical: anion | electron affinity (kcal/mol)
CC(=CC1CCCN1)N(N)C(O)=C[NH]: CC(=CC1CCCN1)N(N)C(O)=C[NH-] | 24.4
CC(=CC1CCCN1)N(N)C([O])=CN: CC(=CC1CCCN1)N(N)C([O-])=CN | 28.8
CC#CC1CCC(C(=O)CC2CCCC[C]2C(N)=O)CC1: CC#CC1CCC(C(=O)CC2CCCC[C-]2C(N)=O)CC1 | 36.8
CC(=Cc1ccc2nc(S)nnc2n1)C[NH]: CC(=Cc1ccc2nc(S)nnc2n1)C[NH-] | 40.7
CC(=Cc1cocc1[N+](=O)[O-])c1ccc(N[O])nn1: CC(=Cc1cocc1[N+](=O)[O-])c1ccc(N[O-])nn1 | 45.6
CC#Cn1c(SC)cnc1C=N[O]: CC#Cn1c(SC)cnc1C=N[O-] | 50.9
CC#CC1CCC(C(=O)[CH]C2CCCCC2C(N)=O)CC1: CC#CC1CCC(C(=O)[CH-]C2CCCCC2C(N)=O)CC1 | 54.6
CC(=Cc1cocc1[N+](=O)[O-])c1ccc([N]O)nn1: CC(=Cc1cocc1[N+](=O)[O-])c1ccc([N-]O)nn1 | 57.0
CC(=C([S])CCO)C1CO1: CC(=C([S-])CCO)C1CO1 | 60.2
CC#CC1CCC(C(=O)CC2CCCCC2C([NH])=O)CC1: CC#CC1CCC(C(=O)CC2CCCCC2C([NH-])=O)CC1 | 71.1
CC(=Cc1ccc2nc([S])nnc2n1)CN: CC(=Cc1ccc2nc([S-])nnc2n1)CN | 77.4
CC(=NO)C(N)(C[Si](C)(C)C)[N]C(=O)c1ncc(O)cc1[N+](=O)[O-]: CC(=NO)C(N)(C[Si](C)(C)C)[N-]C(=O)c1ncc(O)cc1[N+](=O)[O-] | 81.8
CC(=NO)C(N)(C[Si](C)(C)C)NC(=O)c1ncc([O])cc1[N+](=O)[O-]: CC(=NO)C(N)(C[Si](C)(C)C)NC(=O)c1ncc([O-])cc1[N+](=O)[O-] | 86.1
CC(=CCNCCCc1nnc[nH]1)C1=NN=C[N]1: CC(=CCNCCCc1nnc[nH]1)c1nnc[n-]1 | 90.7
CC(=CCNCCCC1=NN=C[N]1)c1nnc[nH]1: CC(=CCNCCCc1nnc[n-]1)c1nnc[nH]1 | 93.8
CC#Cc1nncc(B([O])O)c1COC(F)(F)F: CC#Cc1nncc(B([O-])O)c1COC(F)(F)F | 96.9